Enthalpies of isomers, calculated (gas phase, 298.15 K, machine-learned potential, ±0.01 eV)

C16H16:

isomer: relative enthalpy (eV)
C/C(=C/c1ccc(C)cc1)c1ccccc1: 0.000
C/C(=C\c1ccc(C)cc1)c1ccccc1: 0.010

C6H6FNO:

C#C/C=N/C(=O)CCF: 0.000
C#C/C=N\C(=O)CCF: 0.015